Computed conformers (gas phase, atoms numbered as in the SMILES, hydrogens last, ±0.4 kJ/mol)

**COC(=O)c1cncc(SC)c1**

conformer	shape	relative energy (kJ/mol)
1	C1-O2-C3-O4 0°; O2-C3-C5-C6 1°; C8-C9-S10-C11 -180°	0.00
2	C1-O2-C3-O4 0°; O2-C3-C5-C6 0°; C8-C9-S10-C11 0°	2.23
3	C1-O2-C3-O4 0°; O2-C3-C5-C6 -180°; C8-C9-S10-C11 -4°	3.06
4	C1-O2-C3-O4 0°; O2-C3-C5-C6 179°; C8-C9-S10-C11 127°	6.33

**CCOCCOC[C@@H]1CCNCO1**

conformer	shape	relative energy (kJ/mol)
1	C1-C2-O3-C4 -107°; C2-O3-C4-C5 79°; O3-C4-C5-O6 -79°; C4-C5-O6-C7 178°; C5-O6-C7-C8 176°; C7 on C8 axial	0.00
2	C1-C2-O3-C4 170°; C2-O3-C4-C5 78°; O3-C4-C5-O6 -77°; C4-C5-O6-C7 -179°; C5-O6-C7-C8 180°	9.51
3	C1-C2-O3-C4 -179°; C2-O3-C4-C5 -177°; O3-C4-C5-O6 -178°; C4-C5-O6-C7 -176°; C5-O6-C7-C8 180°; hydrogen bond N11-H···O6 2.16 Å	10.67
4	C1-C2-O3-C4 75°; C2-O3-C4-C5 176°; O3-C4-C5-O6 -179°; C4-C5-O6-C7 -178°; C5-O6-C7-C8 177°	13.95
5	C1-C2-O3-C4 -178°; C2-O3-C4-C5 -175°; O3-C4-C5-O6 73°; C4-C5-O6-C7 -163°; C5-O6-C7-C8 -78°	14.28

**C[Si](C)(C)CCB(O)O**

conformer	shape	relative energy (kJ/mol)
1	C1-Si2-C5-C6 57°; Si2-C5-C6-B7 179°; C5-C6-B7-O8 178°; C6-B7-O8-H23 180°; C6-B7-O9-H24 1°	0.00
2	C1-Si2-C5-C6 176°; Si2-C5-C6-B7 -75°; C5-C6-B7-O8 149°; C6-B7-O8-H23 -2°; C6-B7-O9-H24 3°	12.06
3	C1-Si2-C5-C6 173°; Si2-C5-C6-B7 -76°; C5-C6-B7-O8 -35°; C6-B7-O8-H23 -179°; C6-B7-O9-H24 176°	13.65

**CC[C@@H]1CCC[C@H]1CC**

conformer	shape	relative energy (kJ/mol)
1	C1-C2-C3-C4 -61°; C6-C7-C8-C9 -61°	0.00
2	C1-C2-C3-C4 -74°; C6-C7-C8-C9 -176°	1.74
3	C1-C2-C3-C4 -171°; C6-C7-C8-C9 -176°	3.79
4	C1-C2-C3-C4 -175°; C6-C7-C8-C9 55°	5.55
5	C1-C2-C3-C4 -57°; C6-C7-C8-C9 -154°	7.93

**O=C(/C=C/[C@@H](O)C(F)F)B(O)O**

conformer	shape	relative energy (kJ/mol)
1	O1-C2-C3-C4 -2°; C3-C4-C5-O6 7°; C4-C5-O6-H16 60°; C4-C5-C7-F8 57°; O1-C2-B10-O11 0°; hydrogen bond O11-H···O1 2.27 Å	0.00
2	O1-C2-C3-C4 179°; C3-C4-C5-O6 -4°; C4-C5-O6-H16 -70°; C4-C5-C7-F8 169°; O1-C2-B10-O11 0°; hydrogen bond O11-H···O1 2.16 Å	0.01
3	O1-C2-C3-C4 -179°; C3-C4-C5-O6 6°; C4-C5-O6-H16 -155°; C4-C5-C7-F8 -55°; O1-C2-B10-O11 179°; hydrogen bond O12-H···O1 2.15 Å	4.97
4	O1-C2-C3-C4 17°; C3-C4-C5-O6 131°; C4-C5-O6-H16 -52°; C4-C5-C7-F8 -49°; O1-C2-B10-O11 -176°; hydrogen bond O12-H···O1 2.24 Å	23.47
5	O1-C2-C3-C4 -178°; C3-C4-C5-O6 132°; C4-C5-O6-H16 171°; C4-C5-C7-F8 -175°; O1-C2-B10-O11 -53°	33.35

**C/C=C/C=C\C=C/c1ccc([N+](=O)[O-])cc1**

conformer	shape	relative energy (kJ/mol)
1	C2-C3-C4-C5 -179°; C4-C5-C6-C7 -173°; C6-C7-C8-C9 -144°; C10-C11-N12-O13 -1°	0.00
2	C2-C3-C4-C5 -171°; C4-C5-C6-C7 47°; C6-C7-C8-C9 35°; C10-C11-N12-O13 -180°	9.63
3	C2-C3-C4-C5 37°; C4-C5-C6-C7 -167°; C6-C7-C8-C9 34°; C10-C11-N12-O13 179°	10.32